**Conformers (computed, gas phase, atoms numbered as in the SMILES, hydrogens last, machine-learned potential, ±0.4 kJ/mol)**

**C#CC/C(=N/C[Si](C)(C)C)OC**

conformer: shape, energy above the lowest (kJ/mol)
1: C2-C3-C4-N5 -108°; C4-N5-C6-Si7 -95°; N5-C6-Si7-C8 60°; C3-C4-O11-C12 14°, 0.00
2: C2-C3-C4-N5 113°; C4-N5-C6-Si7 -94°; N5-C6-Si7-C8 60°; C3-C4-O11-C12 -20°, 1.81
3: C2-C3-C4-N5 -109°; C4-N5-C6-Si7 -83°; N5-C6-Si7-C8 -20°; C3-C4-O11-C12 17°, 5.92
4: C2-C3-C4-N5 -1°; C4-N5-C6-Si7 -96°; N5-C6-Si7-C8 61°; C3-C4-O11-C12 4°, 11.25

**C#CC/C(=N/Cc1ccc(C#N)cc1)OC**

1: C2-C3-C4-N5 110°; C4-N5-C6-C7 -178°; N5-C6-C7-C8 -5°; C3-C4-O15-C16 -10°, 0.00
2: C2-C3-C4-N5 -109°; C4-N5-C6-C7 -91°; N5-C6-C7-C8 18°; C3-C4-O15-C16 15°, 2.08
3: C2-C3-C4-N5 -108°; C4-N5-C6-C7 -80°; N5-C6-C7-C8 -59°; C3-C4-O15-C16 11°, 2.18
4: C2-C3-C4-N5 -111°; C4-N5-C6-C7 82°; N5-C6-C7-C8 -113°; C3-C4-O15-C16 13°, 2.26